# Enthalpies of isomers, computed (isolated molecules, 298.15 K)

## C5H10N2O3 (±0.8 kJ/mol)

isomer                             ΔH relative to the lowest isomer listed (kJ/mol)
O=[N+]([O-])[C@@H]1CC[C@@H](O)NC1  0
O=[N+]([O-])[C@@H]1CC[C@H](O)NC1   4

## C9H16O (±0.8 kJ/mol)

isomer            ΔH relative to the lowest isomer listed (kJ/mol)
C=CCCO/C=C/C(C)C  0
C=CCCO/C=C\C(C)C  5

## C8H13N3O4 (±3 kJ/mol)

isomer                                         ΔH relative to the lowest isomer listed (kJ/mol)
CC(=O)C[C@@H]1CNN(C(=O)NC(=O)O)C1              79
COC(=O)[C@@H]1C[C@H](C(N)=O)[C@@H](C(N)=O)N1   0
COC(=O)[C@@]1([N+](=O)[O-])CN[C@H]2NCC[C@H]21  423
COC(=O)[C@@]1(C(N)=O)CNC[C@@H]1C(N)=O          29

## C12H14N2O2Si (±1.1 kJ/mol)

isomer                                   ΔH relative to the lowest isomer listed (kJ/mol)
C#C[C@@H](OC)[Si@](C)(CO)c1cccc(C#N)n1   0
C#C[C@@H](OC)[Si@@](C)(CO)c1cccc(C#N)n1  2

## C13H24NOPS2 (±1.2 kJ/mol)

isomer                                   ΔH relative to the lowest isomer listed (kJ/mol)
COc1ccc([C@@H](C)CP(C)C)n1[C@@](C)(S)CS  0
COc1ccc([C@@H](C)CP(C)C)n1[C@](C)(S)CS   7

## C14H22F3NO3S (±1.3 kJ/mol)

isomer                                                      ΔH relative to the lowest isomer listed (kJ/mol)
C=C[C@@]1(OC(F)(F)F)C[C@@H]2CCN[C@](OC)(SC)[C@H]2[C@@H]1OC  0
C=C[C@@]1(OC(F)(F)F)C[C@@H]2CCN[C@](OC)(SC)[C@@H]2[C@H]1OC  11
C=C[C@@]1(OC(F)(F)F)C[C@H]2CCN[C@@](OC)(SC)[C@H]2[C@@H]1OC  6
C=C[C@@]1(OC(F)(F)F)C[C@H]2CCN[C@@](OC)(SC)[C@@H]2[C@H]1OC  4

## C7H11NO2 (±0.8 kJ/mol)

isomer               ΔH relative to the lowest isomer listed (kJ/mol)
CC(=O)C/C=C\NC(C)=O  0
CC(=O)C/C=C/NC(C)=O  13

## C15H25N2O3PS (±1.3 kJ/mol)

isomer                                                 ΔH relative to the lowest isomer listed (kJ/mol)
COC(=O)C[P@@](C)[C@@]1(OC)C[C@@H](C)CC[C@H]1Cc1ncsn1   2
COC(=O)C[P@@](C)[C@@]1(OC)C[C@H](C)CC[C@H]1Cc1ncsn1    13
COC(=O)C[P@@](C)[C@@]1(OC)C[C@H](C)CC[C@@H]1Cc1ncsn1   4
COC(=O)C[P@@](C)[C@@]1(OC)C[C@@H](C)CC[C@@H]1Cc1ncsn1  0